Computed geometry (gas phase, Å, at the energy minimum):

24
C6H9F5N2O2
N 0.442 0.516 -1.085
H -1.897 -0.647 0.423
C 1.390 1.494 -0.561
F 2.280 -2.782 0.419
H -0.536 1.557 1.396
C -0.851 0.909 -1.499
O -2.042 -0.594 1.378
F 2.179 -1.710 -1.434
C 1.639 -1.817 -0.222
F -0.704 1.479 -2.728
N -1.721 -0.198 -1.494
H -0.243 -1.416 2.011
H 2.384 1.425 -0.976
H -2.627 0.064 -1.858
F -1.415 1.894 -0.747
C -0.805 -0.478 2.040
O 1.759 -0.696 0.509
F 0.368 -2.199 -0.386
H -1.044 -0.278 3.083
C 0.869 0.392 0.282
C 0.070 0.664 1.534
H 1.011 2.484 -0.343
H -1.325 -0.950 -2.040
H 0.818 0.884 2.299
SMILES: NC(F)(F)[N@@]1C[C@]1(CCO)OC(F)(F)F

15
C4H6F2O3
O 1.581 -2.346 0.589
C -1.098 1.437 -0.459
H 0.733 -0.270 -1.448
F -1.401 2.589 0.176
H 0.817 1.382 0.437
C 1.603 -1.188 0.252
F -0.612 1.767 -1.687
H -1.054 -0.412 1.493
H 2.484 -0.550 0.419
C 0.418 -0.553 -0.437
H -2.011 0.857 -0.590
O -0.485 0.359 1.599
H -0.295 -2.310 -0.188
O -0.655 -1.458 -0.473
C -0.023 0.696 0.317
SMILES: O=C[C@@H](O)[C@H](O)C(F)F

20
C7H9NO3
N -4.176 -1.056 -1.390
C -0.693 -0.970 -1.160
H -0.502 1.972 0.400
C 0.166 0.234 -0.788
O -1.745 0.365 0.521
O 1.954 0.925 0.574
H -1.439 1.655 -1.082
C 2.902 0.687 1.623
O 1.211 -1.173 0.873
C -1.861 -0.882 -0.150
C -3.167 -0.977 -0.830
C -0.891 1.197 -0.253
H 2.385 0.476 2.555
H -1.062 -0.868 -2.178
C 1.152 -0.114 0.304
H -0.158 -1.908 -1.062
H 0.706 0.657 -1.633
H 3.482 1.599 1.702
H 3.539 -0.155 1.369
H -1.805 -1.665 0.604
SMILES: COC(=O)[C@@H]1CO[C@@H](C#N)C1